Computed electron affinities of radicals (gas phase, 298.15 K, ±0.4 kcal/mol):

radical: anion | electron affinity (kcal/mol)
- CCO[CH]C=O: CCO[CH-]C=O | 34.2